Computed conformers (gas phase, atoms numbered as in the SMILES, hydrogens last, ±0.004 eV)

COC[C@@H](O)[C@@H](O)c1ccc(OC)cc1

conformer,shape,ΔE (eV)
1,C1-O2-C3-C4 -174°; O2-C3-C4-O5 53°; C3-C4-O5-H22 -40°; C3-C4-C6-O7 -65°; C4-C6-O7-H24 -46°; hydrogen bond O5-H···O2 2.14 Å; hydrogen bond O7-H···O5 2.18 Å,0.000
2,C1-O2-C3-C4 -178°; O2-C3-C4-O5 -71°; C3-C4-O5-H22 87°; C3-C4-C6-O7 -73°; C4-C6-O7-H24 53°; hydrogen bond O5-H···O7 2.21 Å; hydrogen bond O7-H···O2 1.90 Å,0.010
3,C1-O2-C3-C4 -177°; O2-C3-C4-O5 -71°; C3-C4-O5-H22 88°; C3-C4-C6-O7 -73°; C4-C6-O7-H24 53°; hydrogen bond O5-H···O7 2.19 Å; hydrogen bond O7-H···O2 1.91 Å,0.014
4,C1-O2-C3-C4 -177°; O2-C3-C4-O5 -71°; C3-C4-O5-H22 87°; C3-C4-C6-O7 -73°; C4-C6-O7-H24 52°; hydrogen bond O5-H···O7 2.21 Å; hydrogen bond O7-H···O2 1.90 Å,0.015
5,C1-O2-C3-C4 179°; O2-C3-C4-O5 178°; C3-C4-O5-H22 173°; C3-C4-C6-O7 70°; C4-C6-O7-H24 -43°; hydrogen bond O7-H···O2 1.91 Å,0.050

COC[C@@H](O)[C@H](O)c1ccc(OC)cc1

conformer,shape,ΔE (eV)
1,C1-O2-C3-C4 175°; O2-C3-C4-O5 -59°; C3-C4-O5-H22 43°; C3-C4-C6-O7 -177°; C4-C6-O7-H24 42°; hydrogen bond O5-H···O2 2.25 Å; hydrogen bond O7-H···O5 2.17 Å,0.000
2,C1-O2-C3-C4 -177°; O2-C3-C4-O5 55°; C3-C4-O5-H22 -47°; C3-C4-C6-O7 -177°; C4-C6-O7-H24 45°; hydrogen bond O5-H···O2 2.20 Å; hydrogen bond O7-H···O5 2.16 Å,0.014
3,C1-O2-C3-C4 176°; O2-C3-C4-O5 -73°; C3-C4-O5-H22 91°; C3-C4-C6-O7 -76°; C4-C6-O7-H24 58°; hydrogen bond O5-H···O7 2.15 Å; hydrogen bond O7-H···O2 1.93 Å,0.052
4,C1-O2-C3-C4 80°; O2-C3-C4-O5 50°; C3-C4-O5-H22 -35°; C3-C4-C6-O7 -175°; C4-C6-O7-H24 45°; hydrogen bond O5-H···O2 2.17 Å; hydrogen bond O7-H···O5 2.17 Å,0.060
5,C1-O2-C3-C4 175°; O2-C3-C4-O5 -73°; C3-C4-O5-H22 94°; C3-C4-C6-O7 -79°; C4-C6-O7-H24 60°; hydrogen bond O5-H···O7 2.11 Å; hydrogen bond O7-H···O2 1.97 Å,0.086

CC(C)[C@@]1(C#N)CC[C@](OC(=O)c2ccno2)(C(C)(C)C)C1

conformer,shape,ΔE (eV)
1,C1-C2-C4-C5 -62°; C8-C9-O10-C11 60°; C9-O10-C11-O12 0°; O10-C11-C13-C14 -180°; C8-C9-C18-C19 -65°,0.000
2,C1-C2-C4-C5 61°; C8-C9-O10-C11 61°; C9-O10-C11-O12 2°; O10-C11-C13-C14 3°; C8-C9-C18-C19 56°,0.033
3,C1-C2-C4-C5 175°; C8-C9-O10-C11 57°; C9-O10-C11-O12 2°; O10-C11-C13-C14 -179°; C8-C9-C18-C19 55°,0.106
4,C1-C2-C4-C5 59°; C8-C9-O10-C11 149°; C9-O10-C11-O12 5°; O10-C11-C13-C14 -178°; C8-C9-C18-C19 -59°,0.109
5,C1-C2-C4-C5 -66°; C8-C9-O10-C11 -39°; C9-O10-C11-O12 -3°; O10-C11-C13-C14 -1°; C8-C9-C18-C19 70°,0.113

CO[C@@H]1CCCC[C@H]1[Si](C)(C)C

conformer,shape,ΔE (eV)
1,C1-O2-C3-C4 -71°; C7-C8-Si9-C10 85°; O2 on C3 equatorial; Si9 on C8 equatorial,0.000
2,C1-O2-C3-C4 -165°; C7-C8-Si9-C10 -160°; O2 on C3 axial; Si9 on C8 axial,0.116
3,C1-O2-C3-C4 -67°; C7-C8-Si9-C10 75°; O2 on C3 axial; Si9 on C8 axial,0.124
4,C1-O2-C3-C4 -80°; C7-C8-Si9-C10 171°,0.240

O=CCCCCCBr

conformer,shape,ΔE (eV)
1,O1-C2-C3-C4 0°; C2-C3-C4-C5 -179°; C3-C4-C5-C6 179°; C4-C5-C6-C7 -179°; C5-C6-C7-Br8 -67°,0.000
2,O1-C2-C3-C4 2°; C2-C3-C4-C5 -179°; C3-C4-C5-C6 177°; C4-C5-C6-C7 58°; C5-C6-C7-Br8 60°,0.001
3,O1-C2-C3-C4 -5°; C2-C3-C4-C5 -71°; C3-C4-C5-C6 -180°; C4-C5-C6-C7 180°; C5-C6-C7-Br8 -179°,0.002
4,O1-C2-C3-C4 5°; C2-C3-C4-C5 73°; C3-C4-C5-C6 179°; C4-C5-C6-C7 68°; C5-C6-C7-Br8 178°,0.021
5,O1-C2-C3-C4 -5°; C2-C3-C4-C5 -70°; C3-C4-C5-C6 -64°; C4-C5-C6-C7 -175°; C5-C6-C7-Br8 -179°,0.030

Nc1ccc([C@@](N)(O)CC(=O)O)cc1

conformer,shape,ΔE (eV)
1,H15-N1-C2-C3 27°; C4-C5-C6-N7 -141°; C5-C6-N7-H19 57°; C5-C6-O8-H21 177°; C5-C6-C9-C10 -178°; hydrogen bond O8-H···O11 2.08 Å,0.000
2,H15-N1-C2-C3 -157°; C4-C5-C6-N7 51°; C5-C6-N7-H19 171°; C5-C6-O8-H21 76°; C5-C6-C9-C10 -63°; hydrogen bond O8-H···O11 1.94 Å,0.029
3,H15-N1-C2-C3 27°; C4-C5-C6-N7 52°; C5-C6-N7-H19 171°; C5-C6-O8-H21 74°; C5-C6-C9-C10 -64°; hydrogen bond O8-H···O11 1.95 Å,0.031
4,H15-N1-C2-C3 -27°; C4-C5-C6-N7 31°; C5-C6-N7-H19 -180°; C5-C6-O8-H21 -63°; C5-C6-C9-C10 -176°; hydrogen bond N7-H···O11 2.13 Å,0.095
5,H15-N1-C2-C3 156°; C4-C5-C6-N7 -150°; C5-C6-N7-H19 40°; C5-C6-O8-H21 -158°; C5-C6-C9-C10 59°; hydrogen bond N7-H···O11 2.15 Å,0.111